## Enthalpies of homolysis (calculated, gas phase, 298.15 K, some bonds left out, from a machine-learned potential, ±0.5 kcal/mol)

### C=CCCCS(C)=O

bond,radicals formed,enthalpy of homolysis (kcal/mol)
C-C,vinyl radical ([CH]=C) + [CH2]CCS(C)=O,100.9
C-C,allyl radical ([CH2]C=C) + [CH2]CS(C)=O,73.9
C-C,[CH2]CC=C + [CH2]S(C)=O,90.4
C-S,[CH2]CCC=C + C[S]=O,55.0
C-S,C=CCCC[S]=O + methyl radical ([CH3]),54.4
C-H,[CH]=CCCCS(C)=O + hydrogen atom ([H]),111.4
C-H,C=[C]CCCS(C)=O + hydrogen atom ([H]),107.7
C-H,C=C[CH]CCS(C)=O + hydrogen atom ([H]),85.9
C-H,C=CC[CH]CS(C)=O + hydrogen atom ([H]),98.1
C-H,C=CCC[CH]S(C)=O + hydrogen atom ([H]),98.3
C-H,[CH2]S(=O)CCCC=C + hydrogen atom ([H]),101.7

### C#CCSSCF

bond,radicals formed,enthalpy of homolysis (kcal/mol)
C-C,[C]#C + [CH2]SSCF,118.1
C-S,C#C[CH2] + FCS[S],49.7
S-S,C#CC[S] + FC[S],66.1
C-S,C#CCS[S] + [CH2]F,60.3
C-F,C#CCSS[CH2] + fluorine atom ([F]),106.2
C-H,[C]#CCSSCF + hydrogen atom ([H]),133.8
C-H,C#C[CH]SSCF + hydrogen atom ([H]),85.4
C-H,C#CCSS[CH]F + hydrogen atom ([H]),97.0

### NCNC(=O)C(N)Cl

bond,radicals formed,enthalpy of homolysis (kcal/mol)
C-N,amino radical ([NH2]) + [CH2]NC(=O)C(N)Cl,83.1
C-N,[CH2]N + [NH]C(=O)C(N)Cl,93.7
C-N,[NH]CN + NC(Cl)[C]=O,99.9
C-C,NCN[C]=O + N[CH]Cl,82.7
C-N,NCNC(=O)[CH]Cl + amino radical ([NH2]),83.1
C-Cl,N[CH]C(=O)NCN + chlorine atom ([Cl]),73.1
N-H,[NH]CNC(=O)C(N)Cl + hydrogen atom ([H]),102.7
C-H,N[CH]NC(=O)C(N)Cl + hydrogen atom ([H]),93.5
N-H,NC[N]C(=O)C(N)Cl + hydrogen atom ([H]),108.5
C-H,NCNC(=O)[C](N)Cl + hydrogen atom ([H]),84.2
N-H,[NH]C(Cl)C(=O)NCN + hydrogen atom ([H]),105.8

### COC1CC(S)CO1

bond,radicals formed,enthalpy of homolysis (kcal/mol)
C-O,methyl radical ([CH3]) + [O]C1CC(S)CO1,84.4
C-O,methoxy radical (C[O]) + SC1C[CH]OC1,89.6
C-S,COC1C[CH]CO1 + sulfanyl radical ([SH]),72.7
C-H,[CH2]OC1CC(S)CO1 + hydrogen atom ([H]),97.3
C-H,CO[C]1CC(S)CO1 + hydrogen atom ([H]),96.8
C-H,COC1[CH]C(S)CO1 + hydrogen atom ([H]),98.8
C-H,COC1C[C](S)CO1 + hydrogen atom ([H]),93.0
S-H,COC1CC([S])CO1 + hydrogen atom ([H]),87.6
C-H,COC1CC(S)[CH]O1 + hydrogen atom ([H]),93.1

### CC1C(=O)NC(=O)C1S

bond,radicals formed,enthalpy of homolysis (kcal/mol)
C-C,methyl radical ([CH3]) + O=C1[CH]C(S)C(=O)N1,85.7
C-S,CC1[CH]C(=O)NC1=O + sulfanyl radical ([SH]),68.0
C-H,[CH2]C1C(=O)NC(=O)C1S + hydrogen atom ([H]),102.3
C-H,C[C]1C(=O)NC(=O)C1S + hydrogen atom ([H]),90.2
N-H,CC1C(=O)[N]C(=O)C1S + hydrogen atom ([H]),122.6
C-H,CC1[C](S)C(=O)NC1=O + hydrogen atom ([H]),82.8
S-H,CC1C(=O)NC(=O)C1[S] + hydrogen atom ([H]),88.9

### NCN1C=CNC=C1

bond,radicals formed,enthalpy of homolysis (kcal/mol)
C-N,amino radical ([NH2]) + [CH2]N1C=CNC=C1,79.1
C-N,[CH2]N + C1=CNC=C[N]1,44.2
N-H,[NH]CN1C=CNC=C1 + hydrogen atom ([H]),101.8
C-H,N[CH]N1C=CNC=C1 + hydrogen atom ([H]),92.1
C-H,NCN1[C]=CNC=C1 + hydrogen atom ([H]),98.0
C-H,NCN1C=[C]NC=C1 + hydrogen atom ([H]),99.3
N-H,NCN1C=C[N]C=C1 + hydrogen atom ([H]),62.3

### N#Cc1ncccc1N

bond,radicals formed,enthalpy of homolysis (kcal/mol)
C-C,[C]#N + Nc1[c]nccc1,127.9
C-N,N#Cc1[c]cccn1 + amino radical ([NH2]),108.5
C-H,N#Cc1n[c]ccc1N + hydrogen atom ([H]),109.1
C-H,N#Cc1nc[c]cc1N + hydrogen atom ([H]),113.3
C-H,N#Cc1ncc[c]c1N + hydrogen atom ([H]),113.3
N-H,N#Cc1ncccc1[NH] + hydrogen atom ([H]),94.3

### FC(F)(F)CB[SiH3]

bond,radicals formed,enthalpy of homolysis (kcal/mol)
C-F,fluorine atom ([F]) + F[C](F)CB[SiH3],127.5
C-C,F[C](F)F + [CH2]B[SiH3],92.4
B-Si,[BH]CC(F)(F)F + [SiH3],86.4
C-H,FC(F)(F)[CH]B[SiH3] + hydrogen atom ([H]),96.1
B-H,FC(F)(F)C[B][SiH3] + hydrogen atom ([H]),100.9
Si-H,FC(F)(F)CB[SiH2] + hydrogen atom ([H]),79.8